## Deprotonation enthalpies of CNc1cc[nH]c1 (calculated, gas phase, 298.15 K, machine-learned potential, ±0.019 eV)

| ion formed | atom | deprotonation enthalpy (eV) |
| --- | --- | --- |
| CNc1cc[n-]c1 | N | 15.628 |
| C[N-]c1cc[nH]c1 | N | 16.417 |